Distorted molecules: calculated forces (hartree/bohr, ±0.00018) and positions (bohr); atoms in the order of the SMILES, hydrogens last

C#CCN(C(=O)O)[C@@H]1CO1:

Energy above the relaxed shape: 0.0239 hartree

atom Fx Fy Fz x y z
C1 -0.0273 0.0900 -0.0163 0.345 4.933 -2.277
C2 0.0162 -0.0411 0.0053 1.171 2.942 -1.751
C3 -0.0194 -0.0281 -0.0159 2.011 0.446 -1.139
N4 -0.0107 -0.0057 0.0831 -0.038 -1.167 -0.307
C5 -0.0317 -0.0129 -0.0008 -1.466 -2.579 -1.804
O6 0.0116 0.0041 0.0067 -3.314 -3.852 -1.235
O7 -0.0153 -0.0228 -0.0590 -0.715 -2.369 -4.166
C8 -0.0053 -0.0082 -0.0701 -0.600 -1.421 2.576
C9 -0.0042 0.0153 0.0116 0.024 0.668 4.160
O10 -0.0033 -0.0050 0.0049 1.559 -1.586 4.079
H11 0.0054 -0.0277 0.0025 -0.229 6.906 -2.610
H12 0.0274 0.0015 0.0258 3.301 0.472 0.343
H13 0.0057 0.0067 -0.0044 2.857 -0.549 -2.715
H14 0.0253 0.0230 0.0242 -1.922 -3.437 -5.199
H15 0.0221 0.0123 -0.0026 -2.261 -2.700 2.858
H16 -0.0045 -0.0041 0.0008 0.944 2.356 3.425
H17 0.0080 0.0028 0.0044 -1.190 0.886 5.796

C=CCC(=O)C[C@@H](O)Br:

Energy above the relaxed shape: 0.0075 hartree

atom Fx Fy Fz x y z
C1 0.0113 0.0112 -0.0168 3.537 0.699 -4.035
C2 -0.0089 0.0028 0.0056 1.088 0.169 -3.932
C3 0.0005 -0.0473 -0.0176 -0.026 -1.748 -2.192
C4 0.0251 0.0129 0.0288 -1.645 -0.650 -0.188
O5 -0.0174 -0.0055 -0.0044 -3.836 -1.174 0.115
C6 -0.0150 -0.0018 -0.0166 -0.314 1.176 1.681
C7 -0.0063 -0.0052 -0.0262 -1.030 0.625 4.407
O8 -0.0082 0.0035 0.0150 -3.552 0.781 4.804
Br9 0.0026 -0.0088 0.0015 0.339 -2.751 5.244
H10 -0.0058 -0.0125 0.0121 4.267 2.171 -5.336
H11 -0.0018 0.0027 0.0001 4.908 -0.390 -2.967
H12 0.0053 0.0017 -0.0027 -0.312 1.216 -5.007
H13 0.0111 0.0186 0.0064 -1.237 -3.179 -3.224
H14 -0.0114 0.0160 -0.0021 1.491 -2.945 -1.306
H15 0.0099 -0.0033 0.0010 1.690 1.190 1.372
H16 -0.0003 0.0010 0.0077 -1.004 3.043 1.098
H17 0.0067 0.0144 0.0131 -0.045 1.776 5.703
H18 0.0026 -0.0005 -0.0048 -4.440 -0.089 3.469

C/C(F)=C\OC(F)(F)F:

Energy above the relaxed shape: 0.0480 hartree

atom Fx Fy Fz x y z
C1 0.0570 -0.0448 0.0335 3.229 -0.460 1.530
C2 -0.1136 0.0389 -0.0417 0.993 -1.992 1.345
F3 -0.0062 0.0178 -0.0033 1.225 -4.473 1.902
C4 0.0918 -0.1837 0.0672 -1.476 -0.887 0.522
O5 -0.0081 0.1005 -0.0003 -1.628 1.481 0.206
C6 0.0204 -0.0471 -0.0341 -2.526 2.188 -2.042
F7 0.0033 0.0116 -0.0039 -4.698 0.984 -2.536
F8 -0.0148 0.0439 0.0052 -2.744 4.558 -2.177
F9 -0.0153 -0.0009 0.0080 -0.829 1.512 -3.883
H10 -0.0093 0.0317 -0.0073 3.005 1.412 0.988
H11 -0.0106 0.0070 0.0075 4.771 -1.316 0.365
H12 -0.0071 0.0072 -0.0252 3.948 -0.602 3.563
H13 0.0124 0.0176 -0.0058 -3.149 -2.164 0.617

O=C[C@H]1C=C[C@@H](c2cccs2)C=C1:

Energy above the relaxed shape: 0.1834 hartree

atom Fx Fy Fz x y z
O1 0.0116 0.0104 0.0171 -3.276 -3.181 -6.863
C2 -0.0624 -0.0215 0.0117 -2.327 -2.179 -5.022
C3 -0.0626 -0.0772 -0.0139 -3.587 -2.016 -2.380
C4 -0.0224 -0.0383 -0.0843 -2.132 -3.576 -0.460
C5 0.0738 -0.1299 0.0782 -0.865 -2.405 1.236
C6 -0.0492 0.0472 -0.0162 -0.682 0.118 1.946
C7 0.0489 0.0596 0.0184 1.905 1.000 1.740
C8 -0.1649 -0.0855 -0.0023 3.489 2.343 3.661
C9 0.0529 0.0369 0.0482 5.668 3.094 2.773
C10 0.1100 0.0270 -0.1291 5.749 2.622 0.366
S11 0.0072 0.0021 0.0646 3.321 1.289 -1.334
C12 0.0095 0.0338 0.0503 -2.694 1.534 0.203
C13 0.1987 -0.1612 0.1664 -4.263 0.544 -1.467
H14 0.0578 0.0235 -0.0108 -0.574 -1.365 -4.973
H15 0.0309 0.0246 0.0080 -5.465 -3.187 -2.773
H16 -0.0088 0.0419 0.0145 -1.849 -5.704 -0.928
H17 -0.0288 0.0548 -0.0289 0.354 -4.041 2.520
H18 -0.0046 0.0119 0.0081 -1.243 0.172 3.910
H19 0.0117 0.0021 -0.0007 2.575 2.472 5.502
H20 0.0039 -0.0036 -0.0192 7.002 4.008 4.064
H21 -0.0451 -0.0175 0.0119 7.629 3.235 -0.673
H22 0.0054 0.0018 -0.0003 -3.021 3.490 0.739
H23 -0.1734 0.1569 -0.1916 -5.131 1.283 -2.622